Reaction enthalpies from bond strengths (computed, isolated molecules, 298.15 K, bond dissociation enthalpies in kcal/mol, ±0.4 kcal/mol)

C=CCSC + BrBr → Br + C=CCSCBr: ΔH -11.1 kcal/mol
  broken: H-C in C=CCSC 94.0, Br-Br in BrBr 46.0
  formed: H-Br in Br 87.2, C-Br in C=CCSCBr 63.9

C=CC[N+](=O)[O-] + S → C=CS + C[N+](=O)[O-]: ΔH 3.8 kcal/mol
  broken: C-C in C=CC[N+](=O)[O-] 100.1, S-H in S 90.9
  formed: C-S in C=CS 86.2, C-H in C[N+](=O)[O-] 101.0

C=CC[SiH3] + OO → C=CC(O)[SiH3] + O: ΔH -58.7 kcal/mol
  broken: C-H in C=CC[SiH3] 85.4, O-O in OO 50.1
  formed: C-O in C=CC(O)[SiH3] 75.6, H-O in O 118.6

C=CCc1ccc([N+](=O)[O-])cc1 + [H][H] → C=C + Cc1ccc([N+](=O)[O-])cc1: ΔH -7.9 kcal/mol
  broken: C-C in C=CCc1ccc([N+](=O)[O-])cc1 87.8, H-H in [H][H] 104.1
  formed: C-H in C=C 110.5, C-H in Cc1ccc([N+](=O)[O-])cc1 89.3

CC#CC=CCBr + CCl → C + ClCC#CC=CCBr: ΔH 0.9 kcal/mol
  broken: H-C in CC#CC=CCBr 87.6, C-Cl in CCl 83.6
  formed: H-C in C 104.7, C-Cl in ClCC#CC=CCBr 65.6